Computed geometry and vibrations (gas phase, Å, at the energy minimum)

F[C@H]1CCC=C1Cl, C5H6ClF:

13
F[C@H]1CCC=C1Cl C5H6ClF
F 1.2798 -0.3724 -1.7386
C 1.1372 -0.1737 -0.3640
H -1.7773 -1.4407 0.8267
Cl 0.8322 -2.8584 0.3514
C 0.2587 -1.2485 0.1981
C -1.1126 0.6447 0.1502
C 0.3419 1.0964 -0.0824
H -1.5867 1.1979 0.9598
H 2.1445 -0.1706 0.0480
H 0.7315 1.5579 0.8239
C -0.9732 -0.8173 0.4652
H 0.4558 1.8033 -0.9003
H -1.7319 0.7814 -0.7380

Harmonic vibrations (cm^-1): 94, 190, 234, 306, 383, 490, 603, 715, 792, 855, 873, 930, 950, 1004, 1060, 1070, 1110, 1195, 1242, 1278, 1311, 1342, 1362, 1384, 1476, 1502, 1671, 3050, 3073, 3095, 3103, 3135, 3218
Zero-point energy: 263.7 kJ/mol
Entropy at 298.15 K (vibrations below 60 cm^-1 counted as 60): 339.5 J/(mol K)
Rotational constants (GHz): 3.528, 1.766, 1.305

C[Si](C)(C)[C@H](CO)[C@H]1CCCCCN[C@H]1S, C12H27NOSSi:

43
C[Si](C)(C)[C@H](CO)[C@H]1CCCCCN[C@H]1S C12H27NOSSi
H 3.0557 2.1285 -3.4896
C 2.8323 -0.6448 -1.8171
C -3.0799 -0.8374 1.8618
H 3.8166 2.2608 -0.5990
H 0.2522 0.5081 1.5379
C 0.5391 -0.4348 1.0712
H 3.8619 -0.4744 -2.1367
C -1.6002 -0.9499 -0.0754
C -0.5285 1.9965 -0.7488
H 0.3233 -1.3968 -0.8259
C 2.0205 1.9294 -3.2072
H 2.8638 1.5082 0.6794
H 2.2751 2.9625 -0.1221
H 2.3452 -1.2478 -2.5858
S -2.6389 -1.0460 -1.6114
H -0.3343 2.1911 0.3058
H -1.8544 -1.8788 -2.3090
H -2.8601 -2.1504 3.5230
H -0.2996 0.4591 -2.1843
H 1.1881 -1.6650 2.6754
C -0.8828 -1.4178 3.0753
H 1.6164 -0.3856 0.8984
H -2.5934 0.7280 0.5508
H -0.9324 -0.3750 3.3998
H -2.1858 -2.8047 2.0617
C 2.8006 2.0191 -0.2805
C -2.2778 -1.8813 2.6397
H -2.1725 1.5098 -1.6734
H -3.4549 -0.0868 2.5588
H 2.8626 -1.2334 -0.9000
H 0.1870 -2.5290 1.5482
C 0.2808 -1.5730 2.0751
C 0.1172 0.6862 -1.1920
N -2.2339 -0.1426 0.9151
H -3.9525 -1.3187 1.3992
H -0.6139 -2.0027 3.9573
H -0.0949 2.8271 -1.3161
H 1.5591 1.3606 -4.0160
H -1.5804 -1.9703 0.2966
C -0.1367 -0.5479 -0.3046
H 1.5080 2.8900 -3.1411
O -1.9470 2.0413 -0.9033
Si 1.9492 0.9887 -1.5910

Harmonic vibrations (cm^-1): 45, 56, 84, 110, 116, 129, 136, 145, 151, 162, 170, 175, 184, 194, 204, 214, 224, 233, 252, 266, 310, 314, 329, 350, 363, 410, 414, 444, 519, 563, 617, 643, 666, 680, 698, 699, 719, 744, 760, 764, 783, 818, 834, 856, 859, 863, 883, 893, 906, 942, 965, 987, 1018, 1025, 1044, 1078, 1110, 1121, 1131, 1156, 1159, 1191, 1209, 1243, 1253, 1267, 1276, 1286, 1290, 1290, 1297, 1312, 1331, 1355, 1367, 1374, 1380, 1382, 1386, 1395, 1404, 1412, 1439, 1456, 1460, 1462, 1470, 1471, 1476, 1478, 1485, 1494, 1505, 1514, 1515, 1525, 2683, 2965, 2973, 2993, 3002, 3007, 3022, 3025, 3026, 3027, 3028, 3037, 3059, 3062, 3069, 3078, 3085, 3094, 3103, 3103, 3108, 3110, 3114, 3116, 3122, 3554, 3781
Zero-point energy: 995.8 kJ/mol
Entropy at 298.15 K (vibrations below 60 cm^-1 counted as 60): 609.1 J/(mol K)
Rotational constants (GHz): 0.607, 0.291, 0.246

CC(=O)NC[C@H](OC(C)=O)[N+](=O)[O-], C6H10N2O5:

23
CC(=O)NC[C@H](OC(C)=O)[N+](=O)[O-] C6H10N2O5
C -1.4566 1.0215 -2.1208
N 1.3824 -0.7222 1.3000
O -0.0694 -2.4378 1.1182
O -2.3346 1.2779 -1.3491
H 1.1493 -1.2652 -0.6741
C 1.1929 -0.3577 -0.0774
H 0.7629 -2.9804 3.5378
H -2.4611 1.5198 -3.9134
H -1.2462 0.2237 -4.0775
H 2.0263 0.2522 -0.4206
O -0.2433 0.5327 -1.7079
C 0.6313 -1.7375 1.8258
H -0.9699 -0.1023 0.1259
C 0.7296 -1.9180 3.3162
O -0.1967 1.7488 1.5374
C -0.1145 0.3838 -0.3327
H -0.7191 1.8924 -3.8997
H -0.1692 -1.5041 3.7708
N -0.0268 1.7478 0.3276
H 1.7528 -0.0354 1.9324
H 1.5995 -1.4239 3.7424
C -1.4816 1.1744 -3.6049
O 0.2620 2.7093 -0.3565

Harmonic vibrations (cm^-1): 18, 34, 51, 56, 72, 80, 99, 106, 163, 204, 302, 311, 337, 357, 414, 460, 472, 544, 592, 610, 652, 674, 713, 733, 859, 898, 913, 1006, 1016, 1049, 1062, 1074, 1128, 1156, 1162, 1247, 1268, 1288, 1342, 1358, 1391, 1407, 1412, 1429, 1473, 1479, 1480, 1486, 1495, 1550, 1626, 1756, 1836, 3059, 3069, 3086, 3138, 3145, 3145, 3157, 3162, 3188, 3647
Zero-point energy: 463.5 kJ/mol
Entropy at 298.15 K (vibrations below 60 cm^-1 counted as 60): 509.9 J/(mol K)
Rotational constants (GHz): 1.422, 0.478, 0.418

C#Cc1ncc(N(NC/C=N/O)C(N)=O)nn1, C8H9N7O2:

26
C#Cc1ncc(N(NC/C=N/O)C(N)=O)nn1 C8H9N7O2
H 1.1839 -1.1325 -1.4042
N 1.1655 1.2592 -1.3196
C -1.0532 0.8090 -2.1877
H -0.3919 2.7103 -1.5019
H -0.8945 -0.0534 -2.8309
N 0.8744 1.1079 0.0504
H 0.7712 3.0422 2.6649
H 0.3782 2.1557 -3.0013
N 0.0022 -1.6367 2.1454
H 0.3236 1.3368 2.5079
N -2.1330 0.9390 -1.5249
C 0.8359 -1.2860 -0.3953
H -0.5110 -6.0536 2.5149
H 1.9213 1.9345 -1.3553
C 0.9835 2.2964 0.8245
N 0.6345 2.2145 2.1166
C 0.6442 -0.1862 0.4798
O 1.3883 3.3037 0.2743
H -3.7596 0.0870 -1.2279
C 0.1827 -2.6330 1.2910
O -2.9978 -0.1292 -1.7705
N 0.6069 -2.5079 0.0122
C 0.0095 1.8415 -2.0244
N 0.2370 -0.3935 1.7252
C -0.0889 -3.9546 1.7719
C -0.3128 -5.0711 2.1647

Harmonic vibrations (cm^-1): 21, 34, 54, 55, 91, 104, 122, 139, 194, 224, 232, 310, 333, 352, 362, 385, 391, 425, 448, 470, 508, 530, 554, 573, 576, 591, 660, 669, 674, 688, 708, 774, 813, 824, 884, 906, 969, 971, 990, 1014, 1058, 1086, 1125, 1141, 1150, 1192, 1278, 1280, 1300, 1309, 1358, 1376, 1387, 1444, 1466, 1492, 1544, 1566, 1603, 1607, 1702, 1772, 2184, 3054, 3109, 3126, 3232, 3462, 3492, 3508, 3715, 3840
Zero-point energy: 493.9 kJ/mol
Entropy at 298.15 K (vibrations below 60 cm^-1 counted as 60): 535.6 J/(mol K)
Rotational constants (GHz): 0.670, 0.336, 0.264

O=[N+]([O-])[C@H](Cl)CF, C2H3ClFNO2:

10
O=[N+]([O-])[C@H](Cl)CF C2H3ClFNO2
F 1.8446 -0.1523 0.5419
O -0.9651 1.7651 1.2163
C 0.8873 -0.6849 -0.2922
N -0.8577 0.5956 0.8949
Cl -1.4399 -0.2951 -1.5410
H 0.4954 -1.5979 0.1489
H 1.3297 -0.8823 -1.2661
C -0.2174 0.3302 -0.4471
O -1.2086 -0.3719 1.5433
H 0.1316 1.2935 -0.7989

Harmonic vibrations (cm^-1): 43, 110, 195, 224, 304, 398, 515, 653, 713, 877, 902, 1046, 1085, 1137, 1257, 1270, 1334, 1383, 1426, 1502, 1638, 3090, 3156, 3173
Zero-point energy: 164.1 kJ/mol
Entropy at 298.15 K (vibrations below 60 cm^-1 counted as 60): 354.9 J/(mol K)
Rotational constants (GHz): 2.448, 2.009, 1.359

CC[C@H]1CC[C@@H](C(C)C)[C@H]([N+](=O)[O-])C1, C11H21NO2:

35
CC[C@H]1CC[C@@H](C(C)C)[C@H]([N+](=O)[O-])C1 C11H21NO2
H -0.3176 -2.7043 0.6985
C 0.8108 0.7410 -0.7354
C -0.9693 -0.7128 0.1782
H -0.4819 2.6724 0.8276
H -2.1359 3.2146 0.6049
C -1.5868 1.6178 -0.7349
H -0.8410 -0.3232 1.1911
H -3.6487 2.1475 -1.1067
O 0.9648 1.5114 -2.9330
C 1.7136 -0.4651 -0.9628
C -0.6707 0.3869 -0.8447
H 2.7590 -0.1579 -0.8926
H 1.5403 -0.8297 -1.9766
O 1.5975 2.8526 -1.3524
H 2.9286 -0.8867 1.3945
H -3.4595 0.6183 -0.2620
H 1.3346 -0.3164 1.8185
H 2.2696 -3.2122 2.1306
H -3.1148 0.7181 -1.9916
H 0.7062 -2.5854 2.6454
H 1.9923 -2.4519 -0.2499
H 1.0323 1.2231 0.2129
C 1.7478 -2.3178 2.4730
C 1.4147 -1.5726 0.0504
C 1.8808 -1.1907 1.4580
H -2.0131 -1.0132 0.0904
C -1.4944 2.3340 0.6095
C -0.0714 -1.9296 -0.0280
H -0.8141 -0.0374 -1.8441
H -0.2748 -2.3523 -1.0157
H -1.2650 2.3214 -1.5089
N 1.1537 1.7877 -1.7579
H 2.1746 -2.0286 3.4320
H -1.8276 1.6912 1.4250
C -3.0348 1.2498 -1.0430

Harmonic vibrations (cm^-1): 42, 48, 51, 79, 93, 140, 190, 214, 224, 242, 252, 261, 291, 308, 332, 351, 381, 428, 453, 486, 531, 557, 634, 728, 754, 763, 805, 837, 844, 895, 926, 937, 942, 975, 976, 985, 1013, 1038, 1053, 1069, 1077, 1096, 1112, 1133, 1172, 1186, 1205, 1221, 1252, 1265, 1295, 1303, 1322, 1331, 1336, 1363, 1366, 1377, 1384, 1390, 1403, 1404, 1409, 1413, 1417, 1419, 1428, 1489, 1492, 1494, 1502, 1506, 1506, 1511, 1518, 1518, 1521, 1606, 3019, 3020, 3027, 3030, 3032, 3033, 3036, 3038, 3043, 3043, 3068, 3086, 3091, 3092, 3109, 3110, 3112, 3114, 3115, 3120, 3130
Zero-point energy: 827.5 kJ/mol
Entropy at 298.15 K (vibrations below 60 cm^-1 counted as 60): 511.2 J/(mol K)
Rotational constants (GHz): 0.862, 0.515, 0.405